# Reaction enthalpies from bond strengths (calculated, isolated molecules, 298.15 K, bond dissociation enthalpies in kJ/mol, from a machine-learned potential, ±3 kJ/mol)

CS(=O)(=O)c1ccc2c(Cl)c[nH]c2c1 + CCl → C + CS(=O)(=O)c1cc2[nH]cc(Cl)c2cc1Cl
Broken: H-C in CS(=O)(=O)c1ccc2c(Cl)c[nH]c2c1 480, C-Cl in CCl 350
Formed: H-C in C 438, C-Cl in CS(=O)(=O)c1cc2[nH]cc(Cl)c2cc1Cl 396
ΔH = 830 - 834 = -4 kJ/mol